Calculated positions (Å) and forces (eV/Å, ±0.009), one bond to hydrogen stretched or pressed. Atoms in the order of the SMILES, hydrogens last

molecule                  bond     relaxed length (Å)  length (Å)  force on H, away from its neighbour (eV/Å)  energy above the relaxed shape (eV)
CS(=O)(=O)Cc1cccc(OO)c1   C7–H19   1.082               1.406       -4.738                                      1.034
CC(=O)O/C(=C/C(F)F)C1CC1  C12–H21  1.080               0.949       6.697                                       0.382

**CS(=O)(=O)Cc1cccc(OO)c1**

Positions:
C1 2.064 1.314 -1.258
S2 0.451 1.998 -1.473
O3 0.585 3.405 -1.707
O4 -0.255 1.179 -2.416
C5 -0.322 1.802 0.128
C6 -0.319 0.390 0.629
C7 0.514 0.024 1.680
C8 0.528 -1.295 2.127
C9 -0.279 -2.248 1.530
C10 -1.106 -1.867 0.474
O11 -1.850 -2.894 -0.054
O12 -2.766 -2.397 -1.047
C13 -1.143 -0.560 0.019
H14 1.979 0.259 -1.018
H15 2.566 1.453 -2.213
H16 2.584 1.862 -0.476
H17 0.197 2.481 0.803
H18 -1.328 2.185 -0.045
H19 1.330 0.988 2.298
H20 1.168 -1.580 2.949
H21 -0.288 -3.274 1.867
H22 -2.339 -2.717 -1.851
H23 -1.783 -0.282 -0.801

Forces:
C1 0.018 0.043 -0.004
S2 0.029 -0.051 0.021
O3 -0.005 0.048 -0.011
O4 -0.013 -0.015 -0.016
C5 -0.007 0.055 -0.014
C6 0.204 0.371 0.139
C7 2.326 2.731 1.759
C8 0.281 0.197 0.249
C9 -0.079 0.041 -0.097
C10 -0.005 -0.017 0.016
O11 -0.013 0.006 -0.011
O12 0.015 0.001 0.023
C13 0.021 -0.086 0.037
H14 0.002 -0.012 0.012
H15 -0.015 -0.006 0.013
H16 -0.013 -0.020 -0.013
H17 -0.006 -0.052 -0.003
H18 -0.014 -0.007 -0.009
H19 -2.750 -3.244 -2.088
H20 -0.012 -0.010 -0.012
H21 0.021 0.008 0.015
H22 0.005 -0.002 -0.011
H23 0.010 0.022 0.006

**CC(=O)O/C(=C/C(F)F)C1CC1**

Positions:
C1 -3.333 -0.524 -0.956
C2 -1.941 -0.889 -0.546
O3 -1.383 -1.927 -0.767
O4 -1.368 0.134 0.145
C5 -0.024 -0.025 0.495
C6 0.264 0.095 1.788
C7 1.644 0.008 2.324
F8 1.659 -0.828 3.399
F9 2.055 1.227 2.782
C10 0.925 -0.207 -0.630
C11 0.932 0.834 -1.718
C12 2.100 0.722 -0.785
H13 -3.305 0.352 -1.601
H14 -3.785 -1.359 -1.479
H15 -3.919 -0.268 -0.076
H16 -0.525 0.258 2.509
H17 2.380 -0.347 1.608
H18 1.055 -1.229 -0.952
H19 1.048 0.489 -2.733
H20 0.279 1.683 -1.591
H21 2.208 1.409 -0.139
H22 3.018 0.297 -1.162

Forces:
C1 0.003 0.009 -0.020
C2 -0.011 0.040 0.022
O3 0.011 -0.034 -0.014
O4 -0.005 0.000 -0.002
C5 0.028 -0.001 -0.021
C6 -0.003 0.011 0.019
C7 0.006 -0.015 0.018
F8 0.003 0.020 -0.025
F9 -0.003 -0.003 -0.007
C10 -0.011 -0.032 -0.055
C11 -0.002 -0.061 -0.016
C12 -0.682 -4.729 -4.418
H13 0.000 -0.004 0.005
H14 -0.001 -0.007 0.003
H15 -0.002 0.001 0.006
H16 0.004 -0.007 -0.003
H17 -0.008 0.000 0.008
H18 -0.012 0.004 -0.007
H19 -0.009 -0.005 -0.007
H20 0.002 0.010 0.011
H21 0.729 4.856 4.554
H22 -0.039 -0.055 -0.053